Isomers of C12H18O, computed (isolated molecules, 298.15 K, ±1 kJ/mol):

isomer                    relative enthalpy (kJ/mol)
C=C(C#CC)CO/C=C\C(C)(C)C  6.4
C=C(C#CC)CO/C=C/C(C)(C)C  0.0